Calculated conformers (isolated molecules, atoms numbered as in the SMILES, hydrogens last, from a machine-learned potential, ±0.4 kJ/mol)

CC(=O)c1cc(F)cnc1/C=C(\C=N/O)S(C)(=O)=O:

conformer: shape | relative energy (kJ/mol)
1: C1-C2-C4-C5 16°; N9-C10-C11-C12 43°; C11-C12-C13-N14 53°; C13-N14-O15-H27 177°; C11-C12-S16-C17 -104° | 0.0
2: C1-C2-C4-C5 141°; N9-C10-C11-C12 18°; C11-C12-C13-N14 80°; C13-N14-O15-H27 -178°; C11-C12-S16-C17 -115° | 6.9
3: C1-C2-C4-C5 -150°; N9-C10-C11-C12 44°; C11-C12-C13-N14 52°; C13-N14-O15-H27 177°; C11-C12-S16-C17 105° | 7.5

CC(=O)c1cc(F)cnc1/C=C(\C=N\O)S(C)(=O)=O:

1: C1-C2-C4-C5 147°; N9-C10-C11-C12 -32°; C11-C12-C13-N14 166°; C13-N14-O15-H27 -178°; C11-C12-S16-C17 -118° | 0.0
2: C1-C2-C4-C5 -21°; N9-C10-C11-C12 -36°; C11-C12-C13-N14 169°; C13-N14-O15-H27 -177°; C11-C12-S16-C17 -119° | 4.2
3: C1-C2-C4-C5 13°; N9-C10-C11-C12 50°; C11-C12-C13-N14 48°; C13-N14-O15-H27 -178°; C11-C12-S16-C17 -103° | 5.4

CS(=O)(=O)COC(=O)c1cccc([N+](=O)[O-])c1:

1: C1-S2-C5-O6 -77°; S2-C5-O6-C7 94°; C5-O6-C7-O8 -1°; O6-C7-C9-C10 3°; C12-C13-N14-O15 179° | 0.0
2: C1-S2-C5-O6 -63°; S2-C5-O6-C7 -98°; C5-O6-C7-O8 -8°; O6-C7-C9-C10 -179°; C12-C13-N14-O15 179° | 0.5
3: C1-S2-C5-O6 -72°; S2-C5-O6-C7 96°; C5-O6-C7-O8 -2°; O6-C7-C9-C10 -177°; C12-C13-N14-O15 179° | 0.6
4: C1-S2-C5-O6 106°; S2-C5-O6-C7 -76°; C5-O6-C7-O8 -4°; O6-C7-C9-C10 178°; C12-C13-N14-O15 -1° | 0.9
5: C1-S2-C5-O6 -94°; S2-C5-O6-C7 83°; C5-O6-C7-O8 1°; O6-C7-C9-C10 -177°; C12-C13-N14-O15 178° | 1.2

FC(F)[C@@H]1CCCC[C@@H]1CCCc1cc[nH]c1:

1: F1-C2-C4-C5 -63°; C8-C9-C10-C11 57°; C9-C10-C11-C12 174°; C10-C11-C12-C13 -61°; C11-C12-C13-C14 -59°; C2 on C4 equatorial; C10 on C9 axial | 0.0
2: F1-C2-C4-C5 -61°; C8-C9-C10-C11 52°; C9-C10-C11-C12 60°; C10-C11-C12-C13 64°; C11-C12-C13-C14 -82°; C2 on C4 equatorial; C10 on C9 axial | 0.5
3: F1-C2-C4-C5 -64°; C8-C9-C10-C11 53°; C9-C10-C11-C12 170°; C10-C11-C12-C13 175°; C11-C12-C13-C14 -69°; C2 on C4 equatorial; C10 on C9 axial | 1.7
4: F1-C2-C4-C5 -64°; C8-C9-C10-C11 51°; C9-C10-C11-C12 59°; C10-C11-C12-C13 179°; C11-C12-C13-C14 70°; C2 on C4 equatorial; C10 on C9 axial | 2.8
5: F1-C2-C4-C5 -47°; C8-C9-C10-C11 174°; C9-C10-C11-C12 -173°; C10-C11-C12-C13 -178°; C11-C12-C13-C14 73°; C2 on C4 axial; C10 on C9 equatorial | 6.0

CN(C)NC(=O)N[C@@H]1CO1:

1: C1-N2-N4-C5 91°; N2-N4-C5-O6 -160°; N4-C5-N7-C8 -172°; C5-N7-C8-C9 178° | 0.0
2: C1-N2-N4-C5 144°; N2-N4-C5-O6 164°; N4-C5-N7-C8 -166°; C5-N7-C8-C9 178° | 1.2
3: C1-N2-N4-C5 57°; N2-N4-C5-O6 8°; N4-C5-N7-C8 -23°; C5-N7-C8-C9 150° | 19.5
4: C1-N2-N4-C5 -81°; N2-N4-C5-O6 150°; N4-C5-N7-C8 -17°; C5-N7-C8-C9 179° | 20.5

O=C(O[C@@H](c1ncn[nH]1)S(=O)(=O)C/C=N\O)c1nnon1:

1: O1-C2-O3-C4 -1°; C2-O3-C4-C5 135°; O3-C4-C5-N6 -103°; O3-C4-S10-O11 168°; C4-S10-C13-C14 -77°; hydrogen bond N9-H···O12 2.23 Å | 0.0
2: O1-C2-O3-C4 3°; C2-O3-C4-C5 88°; O3-C4-C5-N6 -20°; O3-C4-S10-O11 -46°; C4-S10-C13-C14 -65°; hydrogen bond N9-H···O12 2.20 Å | 2.1
3: O1-C2-O3-C4 7°; C2-O3-C4-C5 86°; O3-C4-C5-N6 -18°; O3-C4-S10-O11 65°; C4-S10-C13-C14 -54°; hydrogen bond N9-H···O12 2.19 Å | 2.3
4: O1-C2-O3-C4 6°; C2-O3-C4-C5 88°; O3-C4-C5-N6 -19°; O3-C4-S10-O11 -172°; C4-S10-C13-C14 -177°; hydrogen bond N9-H···O11 2.20 Å | 4.1
5: O1-C2-O3-C4 6°; C2-O3-C4-C5 85°; O3-C4-C5-N6 -14°; O3-C4-S10-O11 59°; C4-S10-C13-C14 -173°; hydrogen bond N9-H···O12 2.24 Å | 6.0